**Isomers (calculated, isolated molecules, 298.15 K, ±0.011 eV)**

C11H15N3S2

isomer,relative enthalpy (eV)
c1cc(/N=N/[C@H]2CC[C@@H]3CSC[C@H]3C2)sn1,0.000
c1cc(/N=N/[C@H]2CC[C@H]3CSC[C@H]3C2)sn1,0.044
c1cc(/N=N/[C@H]2CC[C@@H]3CSC[C@@H]3C2)sn1,0.045

C12H21N3O2

isomer,relative enthalpy (eV)
NN[C@H]1CCCO[C@H](NCc2ccoc2)CC1,0.000
NN[C@H]1CCCO[C@@H](NCc2ccoc2)CC1,0.020

C13H13N5O3S2

isomer,relative enthalpy (eV)
O[C@H](COCc1cnsc1)[C@H](/N=N/c1ccoc1)c1ncsn1,0.000
O[C@H](COCc1cnsc1)[C@@H](/N=N/c1ccoc1)c1ncsn1,0.057

C8H14O2

isomer,relative enthalpy (eV)
CC(C)[C@H]1C[C@@H](C=O)CO1,0.000
CC(C)[C@H]1C[C@H](C=O)CO1,0.017

C6H8FN

isomer,relative enthalpy (eV)
C#C[C@H]1NCC[C@@H]1F,0.000
C#C[C@H]1NCC[C@H]1F,0.042

C14H29N4O3PSi

isomer,relative enthalpy (eV)
C[C@H](CN(C#N)[Si](C)(C)C)O[C@H]1O[C@H](C(N)=O)[C@H](P(C)C)[C@@H]1N,0.000
C[C@H](CN(C#N)[Si](C)(C)C)O[C@H]1O[C@H](C(N)=O)[C@@H](P(C)C)[C@@H]1N,0.066
C[C@H](CN(C#N)[Si](C)(C)C)O[C@@H]1O[C@H](C(N)=O)[C@H](P(C)C)[C@H]1N,0.115
C[C@H](CN(C#N)[Si](C)(C)C)O[C@H]1O[C@@H](C(N)=O)[C@@H](P(C)C)[C@@H]1N,0.171

C6H8FNO3

isomer,relative enthalpy (eV)
CC(=O)NC(=O)/C=C/[C@H](O)F,0.000
CC(=O)NC(=O)/C=C\[C@H](O)F,0.034

C14H20N4O6

isomer,relative enthalpy (eV)
O=C(OC/C=N/O)c1nnc(O[C@H]2CCC[C@H]3CN[C@H](O)[C@@H]3C2)o1,0.000
O=C(OC/C=N/O)c1nnc(O[C@H]2CCC[C@H]3CN[C@@H](O)[C@H]3C2)o1,0.012
O=C(OC/C=N/O)c1nnc(O[C@H]2CCC[C@@H]3CN[C@@H](O)[C@@H]3C2)o1,0.019
O=C(OC/C=N/O)c1nnc(O[C@H]2CCC[C@@H]3CN[C@H](O)[C@H]3C2)o1,0.062